## Proton affinities of CS(=O)(=O)c1cc(C#N)nc(CO)n1, calculated (isolated molecules, 298.15 K, machine-learned potential, ±0.6 kcal/mol)

ion formed: atom, proton affinity (kcal/mol)
CS(=O)(=O)c1cc(C#N)nc(CO)[nH+]1: N, 205.1
CS(=O)(=O)c1cc(C#N)[nH+]c(CO)n1: N, 203.1
CS(=O)(=[OH+])c1cc(C#N)nc(CO)n1: O, 188.4
CS(=O)(=O)c1cc(C#[NH+])nc(CO)n1: N, 179.0